# Computed electron affinities of radicals (isolated molecules, 298.15 K, from a machine-learned potential, ±0.02 eV)

radical: anion; electron affinity (eV)
CSC1CCN([NH])CC1: CSC1CCN([NH-])CC1; 0.310
CSC1CCN([O])CC1: CSC1CCN([O-])CC1; 0.752
[CH2]S(=O)(=O)N1CCC(SC)CC1: [CH2-]S(=O)(=O)N1CCC(SC)CC1; 2.329